Calculated positions (Å) and forces (kJ/mol/Å, ±0.9), a distorted molecule. Atoms in the order of the SMILES, hydrogens last

## N#CCN=C=S

Energy above the relaxed shape: 49.1 kJ/mol

8
positions, forces
N -1.967 -1.219 0.615 -525.3 -451.6 456.6
C -1.282 -0.619 0.007 612.8 504.7 -492.0
C -0.283 0.180 -0.795 -217.1 -86.2 -152.9
N 0.972 0.337 -0.229 234.7 -28.5 320.6
C 1.422 0.262 0.931 -230.8 46.8 -491.8
S 2.070 0.343 2.288 124.3 -8.7 247.7
H -0.187 -0.345 -1.796 -12.2 62.7 108.2
H -0.733 1.169 -0.995 13.5 -39.3 3.5